Binding of pairs of molecules, computed (isolated molecules, best geometry found, against the relaxed molecules far apart, ±0.4 kJ/mol):

pair: binding energy (kJ/mol)
Cc1ccccc1 with c1ccc2[nH]ccc2c1: 29